Proton affinities (computed, gas phase, 298.15 K, machine-learned potential, ±0.5 kcal/mol):

**CC(=O)N=CNC(C)=O**

ion formed: atom | proton affinity (kcal/mol)
CC(=O)NC=[NH+]C(C)=O: N | 222.0
CC(=O)NC=NC(C)=[OH+]: O | 210.3

**CCc1cncc(O)c1**

CCc1c[nH+]cc(O)c1: N | 226.3
CCc1cncc([OH2+])c1: O | 173.7

**C#CCCC(=C=O)c1ccncc1**

C#CCCC(=C=O)c1cc[nH+]cc1: N | 231.3

**O=CCCc1cccc(Br)c1**

[OH+]=CCCc1cccc(Br)c1: O | 194.4

**CC(C)C(C)(C)CO**

CC(C)C(C)(C)C[OH2+]: O | 193.2

**CC#CCSSC[SiH3]**

CC#CCS[SH+]C[SiH3]: S | 197.2
CC#CC[SH+]SC[SiH3]: S | 195.9